**Conformers (computed, gas phase, atoms numbered as in the SMILES, hydrogens last, ±0.004 eV)**

CP(C)c1nnc2c(n1)CCCC[C@@H]2OC(=O)[C@@H]1Cc2nn[nH]c21

{"conformer": "1", "shape": "C1-P2-C4-N5 -131°; C13-C14-O15-C16 169°; C14-O15-C16-O17 -20°; O15-C16-C18-C19 41°", "energy_above_the_lowest_ev": 0.000}
{"conformer": "2", "shape": "C1-P2-C4-N5 -27°; C13-C14-O15-C16 167°; C14-O15-C16-O17 -20°; O15-C16-C18-C19 39°", "energy_above_the_lowest_ev": 0.000}
{"conformer": "3", "shape": "C1-P2-C4-N5 -27°; C13-C14-O15-C16 -63°; C14-O15-C16-O17 24°; O15-C16-C18-C19 -153°; hydrogen bond N23-H···N5 2.14 Å", "energy_above_the_lowest_ev": 0.069}
{"conformer": "4", "shape": "C1-P2-C4-N5 133°; C13-C14-O15-C16 165°; C14-O15-C16-O17 -9°; O15-C16-C18-C19 108°", "energy_above_the_lowest_ev": 0.109}
{"conformer": "5", "shape": "C1-P2-C4-N5 28°; C13-C14-O15-C16 85°; C14-O15-C16-O17 -3°; O15-C16-C18-C19 113°", "energy_above_the_lowest_ev": 0.149}

CP(C)c1nnc2c(n1)CCCC[C@@H]2OC(=O)[C@H]1Cc2nn[nH]c21

{"conformer": "1", "shape": "C1-P2-C4-N5 131°; C13-C14-O15-C16 167°; C14-O15-C16-O17 -20°; O15-C16-C18-C19 159°; hydrogen bond N23-H···N5 2.17 Å", "energy_above_the_lowest_ev": 0.000}
{"conformer": "2", "shape": "C1-P2-C4-N5 -23°; C13-C14-O15-C16 166°; C14-O15-C16-O17 -21°; O15-C16-C18-C19 160°; hydrogen bond N23-H···N5 2.19 Å", "energy_above_the_lowest_ev": 0.028}
{"conformer": "3", "shape": "C1-P2-C4-N5 27°; C13-C14-O15-C16 76°; C14-O15-C16-O17 -1°; O15-C16-C18-C19 55°", "energy_above_the_lowest_ev": 0.186}

CP(C)COC(=O)CS

{"conformer": "1", "shape": "C1-P2-C4-O5 -53°; P2-C4-O5-C6 99°; C4-O5-C6-O7 2°; O5-C6-C8-S9 68°; C6-C8-S9-H20 -68°", "energy_above_the_lowest_ev": 0.000}
{"conformer": "2", "shape": "C1-P2-C4-O5 -50°; P2-C4-O5-C6 101°; C4-O5-C6-O7 2°; O5-C6-C8-S9 -152°; C6-C8-S9-H20 -41°", "energy_above_the_lowest_ev": 0.029}
{"conformer": "3", "shape": "C1-P2-C4-O5 -51°; P2-C4-O5-C6 -176°; C4-O5-C6-O7 -1°; O5-C6-C8-S9 153°; C6-C8-S9-H20 39°", "energy_above_the_lowest_ev": 0.047}
{"conformer": "4", "shape": "C1-P2-C4-O5 -49°; P2-C4-O5-C6 -171°; C4-O5-C6-O7 -2°; O5-C6-C8-S9 -67°; C6-C8-S9-H20 68°", "energy_above_the_lowest_ev": 0.047}
{"conformer": "5", "shape": "C1-P2-C4-O5 -51°; P2-C4-O5-C6 100°; C4-O5-C6-O7 0°; O5-C6-C8-S9 175°; C6-C8-S9-H20 -178°", "energy_above_the_lowest_ev": 0.077}

O=C(CNS(=O)(=O)c1nsc(F)n1)[C@@H]1CCN[C@H]2CCC[C@@H]2C1

{"conformer": "1", "shape": "O1-C2-C3-N4 9°; C2-C3-N4-S5 91°; C3-N4-S5-O6 177°; N4-S5-C8-N9 97°; O1-C2-C14-C15 30°", "energy_above_the_lowest_ev": 0.000}
{"conformer": "2", "shape": "O1-C2-C3-N4 -3°; C2-C3-N4-S5 -102°; C3-N4-S5-O6 -47°; N4-S5-C8-N9 110°; O1-C2-C14-C15 -105°", "energy_above_the_lowest_ev": 0.070}
{"conformer": "3", "shape": "O1-C2-C3-N4 20°; C2-C3-N4-S5 88°; C3-N4-S5-O6 45°; N4-S5-C8-N9 93°; O1-C2-C14-C15 123°", "energy_above_the_lowest_ev": 0.071}
{"conformer": "4", "shape": "O1-C2-C3-N4 5°; C2-C3-N4-S5 -148°; C3-N4-S5-O6 -177°; N4-S5-C8-N9 0°; O1-C2-C14-C15 38°", "energy_above_the_lowest_ev": 0.101}

CCO/C=C/C(C)(C)C

{"conformer": "1", "shape": "C1-C2-O3-C4 -180°; C2-O3-C4-C5 0°; C4-C5-C6-C7 0°", "energy_above_the_lowest_ev": 0.000}
{"conformer": "2", "shape": "C1-C2-O3-C4 -80°; C2-O3-C4-C5 -1°; C4-C5-C6-C7 -1°", "energy_above_the_lowest_ev": 0.062}
{"conformer": "3", "shape": "C1-C2-O3-C4 178°; C2-O3-C4-C5 167°; C4-C5-C6-C7 122°", "energy_above_the_lowest_ev": 0.085}
{"conformer": "4", "shape": "C1-C2-O3-C4 74°; C2-O3-C4-C5 -159°; C4-C5-C6-C7 -2°", "energy_above_the_lowest_ev": 0.093}

CCO/C=C\C(C)(C)C

{"conformer": "1", "shape": "C1-C2-O3-C4 179°; C2-O3-C4-C5 163°; C4-C5-C6-C7 -175°", "energy_above_the_lowest_ev": 0.000}
{"conformer": "2", "shape": "C1-C2-O3-C4 76°; C2-O3-C4-C5 -162°; C4-C5-C6-C7 178°", "energy_above_the_lowest_ev": 0.005}
{"conformer": "3", "shape": "C1-C2-O3-C4 178°; C2-O3-C4-C5 161°; C4-C5-C6-C7 -137°", "energy_above_the_lowest_ev": 0.037}
{"conformer": "4", "shape": "C1-C2-O3-C4 -76°; C2-O3-C4-C5 154°; C4-C5-C6-C7 -145°", "energy_above_the_lowest_ev": 0.042}